**Conformers (calculated, isolated molecules, atoms numbered as in the SMILES, hydrogens last, ±0.4 kJ/mol)**

C[S@](=O)[C@@H]1CC[C@H](C(F)F)C1:

conformer: shape | ΔE (kJ/mol)
- 1: C1-S2-C4-C5 -169°; C6-C7-C8-F9 61° | 0.0
- 2: C1-S2-C4-C5 178°; C6-C7-C8-F9 -179° | 6.8
- 3: C1-S2-C4-C5 -77°; C6-C7-C8-F9 -180° | 8.5
- 4: C1-S2-C4-C5 -68°; C6-C7-C8-F9 178° | 9.7
- 5: C1-S2-C4-C5 54°; C6-C7-C8-F9 -62° | 10.5

Nc1cnc(C(=O)Nc2ccc3c(c2)NCC3)c2cocc12:

- 1: H23-N1-C2-C3 -150°; N4-C5-C6-O7 179°; C5-C6-N8-C9 180°; C6-N8-C9-C10 177°; hydrogen bond N8-H···N4 2.13 Å | 0.0
- 2: H23-N1-C2-C3 149°; N4-C5-C6-O7 178°; C5-C6-N8-C9 -179°; C6-N8-C9-C10 173°; hydrogen bond N8-H···N4 2.13 Å | 0.2
- 3: H23-N1-C2-C3 -149°; N4-C5-C6-O7 179°; C5-C6-N8-C9 180°; C6-N8-C9-C10 0°; hydrogen bond N8-H···N4 2.13 Å | 2.7

c1cc2n[nH]nc2nc1Cn1nnc2c1[C@H]1CCCCCN[C@H]1S2:

- 1: N8-C9-C10-N11 -114°; C9-C10-N11-N12 -114° | 0.0
- 2: N8-C9-C10-N11 -121°; C9-C10-N11-N12 -110° | 5.9
- 3: N8-C9-C10-N11 126°; C9-C10-N11-N12 107° | 9.7
- 4: N8-C9-C10-N11 -107°; C9-C10-N11-N12 -108° | 12.5
- 5: N8-C9-C10-N11 -107°; C9-C10-N11-N12 -117° | 12.5